Calculated positions (Å), relaxed positions (Å), forces (eV/Å, ±0.009) and work on the way back, half of force times distance (eV), distorted molecules. Atoms in the order of the SMILES, hydrogens last

## C=CCCSSCCCl

atom	x (Å)	y (Å)	z (Å)	x0 (Å)	y0 (Å)	z0 (Å)	Fx (eV/Å)	Fy (eV/Å)	Fz (eV/Å)	work (eV)
C1	-2.583	-1.007	-1.542	-2.379	-1.098	-1.624	3.882	1.078	-2.534	0.451
C2	-1.418	-0.416	-1.079	-1.351	-0.519	-1.004	-1.051	-1.028	4.333	0.180
C3	-0.092	0.068	-1.738	-0.129	-0.014	-1.703	-1.618	-6.940	1.577	0.342
C4	0.149	1.411	-1.482	0.097	1.484	-1.530	-0.379	6.093	0.461	0.221
S5	0.255	2.061	0.291	0.347	2.037	0.183	2.105	-1.284	-1.232	0.179
S6	2.166	1.113	0.700	2.096	1.137	0.706	-2.153	0.160	0.157	0.078
C7	1.470	-0.358	1.481	1.554	-0.388	1.531	2.337	-3.970	0.780	0.177
C8	0.917	-0.091	2.894	0.861	-0.085	2.838	-0.513	0.598	-0.472	0.029
Cl9	0.189	-1.527	3.666	0.294	-1.603	3.594	0.448	-0.330	-0.034	0.037
H10	-2.483	-1.269	-2.635	-2.380	-1.243	-2.697	-0.717	0.440	0.968	-0.061
H11	-3.512	-1.239	-1.085	-3.244	-1.441	-1.076	-0.114	-0.161	0.897	0.005
H12	-1.288	-0.389	0.153	-1.391	-0.387	0.071	-0.741	0.399	-3.109	0.166
H13	-0.302	-0.170	-2.754	-0.208	-0.226	-2.772	0.663	0.154	-1.266	0.038
H14	0.695	-0.697	-1.306	0.763	-0.535	-1.345	-1.056	1.661	-1.105	0.120
H15	-0.755	1.999	-1.734	-0.780	2.048	-1.854	0.053	-0.306	-0.189	0.003
H16	0.892	1.898	-2.147	0.954	1.817	-2.114	0.168	-0.465	0.885	0.039
H17	0.811	-1.149	0.868	0.906	-0.962	0.872	0.994	2.401	1.142	0.274
H18	2.415	-1.030	1.674	2.467	-0.959	1.701	-1.262	1.170	-0.540	0.001
H19	0.030	0.453	2.638	-0.014	0.540	2.681	-0.362	1.059	0.637	0.068
H20	1.577	0.438	3.651	1.534	0.396	3.541	-0.681	-0.725	-1.353	0.104

Sum of the work: 2.452 eV. Energy above the relaxed shape: 2.472 eV

## CC(=O)OCOC(=N)Cc1ccc([N+](=O)[O-])cc1

atom	x (Å)	y (Å)	z (Å)	x0 (Å)	y0 (Å)	z0 (Å)	Fx (eV/Å)	Fy (eV/Å)	Fz (eV/Å)	work (eV)
C1	-2.411	0.902	1.276	-2.478	0.923	1.224	-5.254	2.254	-2.238	0.258
C2	-2.436	0.673	-0.249	-2.417	0.610	-0.238	0.616	-1.640	1.332	0.065
O3	-2.296	1.450	-1.142	-2.323	1.410	-1.129	-0.125	0.551	-0.150	-0.010
O4	-2.518	-0.681	-0.418	-2.461	-0.734	-0.441	0.513	-0.881	-1.740	0.058
C5	-2.243	-1.161	-1.806	-2.269	-1.146	-1.781	-1.771	-0.698	1.310	0.034
O6	-0.920	-1.038	-2.121	-0.913	-1.001	-2.129	0.265	2.258	-1.006	0.047
C7	-0.024	-1.904	-1.699	-0.058	-1.949	-1.662	-1.199	-4.454	2.030	0.158
N8	-0.440	-3.078	-1.265	-0.470	-3.069	-1.248	-0.129	2.949	-1.223	0.005
C9	1.358	-1.391	-1.682	1.346	-1.403	-1.681	0.456	0.908	-0.784	-0.009
C10	1.499	-0.367	-0.536	1.501	-0.395	-0.567	-0.958	0.546	-2.225	0.026
C11	0.965	0.960	-0.718	0.990	0.897	-0.706	2.745	-2.262	5.738	0.140
C12	1.030	1.846	0.451	1.061	1.801	0.344	-0.783	-3.669	-6.456	0.416
C13	1.615	1.364	1.510	1.653	1.395	1.529	1.265	0.983	4.084	0.078
N14	1.670	2.324	2.673	1.722	2.342	2.650	-1.457	2.545	-1.523	0.003
O15	1.197	3.469	2.559	1.243	3.453	2.481	-0.245	-0.778	-1.453	0.057
O16	2.149	2.019	3.699	2.248	1.958	3.684	1.916	-2.476	2.753	0.150
C17	2.179	0.127	1.682	2.178	0.124	1.697	-0.342	-1.012	-0.373	-0.001
C18	2.060	-0.803	0.640	2.095	-0.768	0.637	0.488	1.933	1.398	0.040
H19	-1.518	0.641	1.656	-1.552	0.586	1.689	2.922	-1.069	1.385	0.003
H20	-2.597	2.004	1.350	-2.590	1.991	1.362	0.353	-0.922	0.445	0.010
H21	-3.313	0.363	1.734	-3.299	0.384	1.691	1.623	0.615	-0.536	0.029
H22	-2.561	-2.216	-1.906	-2.574	-2.185	-1.819	0.140	0.641	0.763	0.042
H23	-2.853	-0.558	-2.454	-2.818	-0.505	-2.460	0.338	0.421	-0.385	0.018
H24	0.314	-3.624	-0.933	0.308	-3.642	-0.942	1.062	-0.589	0.283	0.001
H25	2.037	-2.242	-1.612	2.053	-2.220	-1.557	0.022	0.204	0.346	0.012
H26	1.545	-0.943	-2.683	1.523	-0.930	-2.646	-0.007	0.056	0.703	0.013
H27	0.532	1.168	-1.596	0.508	1.189	-1.629	-1.566	1.192	-2.907	0.079
H28	0.613	2.728	0.232	0.661	2.799	0.256	-1.248	3.470	0.377	0.098
H29	2.609	-0.106	2.632	2.633	-0.149	2.637	0.241	-0.147	0.279	0.007
H30	2.507	-1.749	0.794	2.494	-1.768	0.753	0.116	-0.932	-0.229	0.013

Sum of the work: 1.839 eV. Energy above the relaxed shape: 1.846 eV